# Computed effects of one substituent (isolated molecules, 298.15 K, from a machine-learned potential, ±0.4 kcal/mol)

## Bond dissociation enthalpy

substituent,molecule,product,bond dissociation enthalpy (kcal/mol)
aminomethyl,NCc1ccc(C=O)[nH]1,NCc1[c]cc(C=O)[nH]1 + [H],119.5
methylsulfonyl,CS(=O)(=O)c1ccc(C=O)[nH]1,CS(=O)(=O)c1[c]cc(C=O)[nH]1 + [H],120.9
mercapto,O=Cc1ccc(S)[nH]1,O=Cc1c[c]c(S)[nH]1 + [H],120.2
acetoxy,CC(=O)Oc1ccc(C=O)[nH]1,CC(=O)Oc1[c]cc(C=O)[nH]1 + [H],120.9
acetyl,CC(=O)c1ccc(C=O)[nH]1,CC(=O)c1[c]cc(C=O)[nH]1 + [H],119.5

## Hydrogenation of the C=C bond with [H][H]

substituent,molecule,product,reaction enthalpy (kcal/mol)
H,BrC1C=CC1,BrC1CCC1,-33.4
4-pyridyl,BrC1C=C(c2ccncc2)C1,BrC1CC(c2ccncc2)C1,-28.8
methoxymethyl,COCC1=CC(Br)C1,COCC1CC(Br)C1,-32.6
mercapto,SC1=CC(Br)C1,SC1CC(Br)C1,-29.5
4-aminophenyl,Nc1ccc(C2=CC(Br)C2)cc1,Nc1ccc(C2CC(Br)C2)cc1,-27.1